Vibrations, calculated (gas phase, harmonic):

CO[C@@H]1C[C@@](NC(C)=O)(N(C)C)OCO1, C9H18N2O4:

Vibrational wavenumbers, cm⁻¹: 55, 73, 77, 89, 105, 122, 152, 163, 186, 209, 229, 242, 276, 286, 337, 345, 366, 390, 410, 431, 464, 538, 548, 583, 605, 627, 638, 690, 767, 793, 855, 903, 929, 966, 999, 1014, 1041, 1066, 1068, 1075, 1087, 1126, 1133, 1146, 1164, 1184, 1188, 1195, 1214, 1235, 1255, 1300, 1323, 1328, 1349, 1381, 1398, 1403, 1419, 1440, 1450, 1466, 1471, 1474, 1480, 1487, 1499, 1499, 1506, 1511, 1514, 1522, 1526, 1531, 1750, 2958, 2962, 3023, 3038, 3041, 3068, 3081, 3084, 3088, 3102, 3137, 3145, 3148, 3159, 3162, 3173, 3174, 3572
Zero-point energy: 746.3 kJ/mol
Entropy at 298.15 K (vibrations below 60 cm^-1 counted as 60): 524.2 J/(mol K)
Rotational constants (GHz): 0.794, 0.532, 0.418

CO[C@@H]1C[C@](NC(C)=O)(N(C)C)OCO1, C9H18N2O4:

Vibrational wavenumbers, cm⁻¹: 16, 38, 64, 73, 85, 108, 149, 159, 185, 227, 241, 250, 257, 279, 332, 361, 364, 384, 396, 421, 493, 521, 529, 542, 578, 599, 638, 654, 694, 826, 870, 919, 953, 983, 1024, 1036, 1057, 1068, 1072, 1074, 1094, 1123, 1135, 1149, 1179, 1180, 1187, 1199, 1230, 1244, 1262, 1291, 1300, 1315, 1324, 1361, 1384, 1403, 1435, 1437, 1445, 1462, 1469, 1476, 1487, 1496, 1497, 1500, 1509, 1514, 1522, 1523, 1527, 1546, 1756, 2976, 2980, 2989, 2998, 3021, 3053, 3086, 3090, 3093, 3099, 3128, 3139, 3153, 3158, 3167, 3171, 3174, 3606
Zero-point energy: 745.0 kJ/mol
Entropy at 298.15 K (vibrations below 60 cm^-1 counted as 60): 533.6 J/(mol K)
Rotational constants (GHz): 0.715, 0.519, 0.401

C(=N/[C@@H]1C[C@@H]2CC[C@@H]3CC[C@@]32CO1)/c1ccccn1, C16H20N2O:

Vibrational wavenumbers, cm⁻¹: 21, 38, 58, 92, 104, 143, 187, 202, 238, 258, 292, 335, 354, 381, 402, 411, 436, 452, 493, 519, 551, 567, 596, 622, 635, 689, 718, 741, 754, 784, 815, 840, 844, 876, 890, 906, 923, 938, 944, 957, 973, 987, 996, 1002, 1011, 1015, 1030, 1051, 1068, 1071, 1075, 1093, 1097, 1122, 1123, 1144, 1164, 1168, 1185, 1207, 1227, 1227, 1232, 1245, 1258, 1270, 1277, 1281, 1302, 1308, 1314, 1324, 1334, 1342, 1361, 1380, 1383, 1393, 1408, 1435, 1469, 1478, 1480, 1493, 1494, 1504, 1510, 1517, 1615, 1633, 1701, 2960, 2971, 3004, 3039, 3046, 3051, 3054, 3069, 3077, 3088, 3088, 3089, 3101, 3106, 3112, 3127, 3172, 3190, 3203, 3215
Zero-point energy: 882.6 kJ/mol
Entropy at 298.15 K (vibrations below 60 cm^-1 counted as 60): 518.5 J/(mol K)
Rotational constants (GHz): 0.961, 0.195, 0.175

C(=N/[C@@H]1C[C@H]2CC[C@H]3CC[C@]32CO1)/c1ccccn1, C16H20N2O:

Vibrational wavenumbers, cm⁻¹: 18, 50, 60, 84, 105, 153, 169, 185, 243, 259, 296, 340, 365, 385, 399, 409, 436, 462, 496, 511, 552, 577, 607, 634, 670, 715, 732, 742, 754, 785, 814, 831, 845, 880, 889, 905, 912, 929, 940, 945, 960, 973, 987, 991, 1007, 1010, 1015, 1018, 1056, 1068, 1074, 1089, 1097, 1121, 1126, 1149, 1160, 1167, 1185, 1211, 1221, 1226, 1236, 1243, 1257, 1269, 1278, 1288, 1303, 1311, 1317, 1325, 1334, 1343, 1351, 1371, 1386, 1398, 1413, 1433, 1468, 1478, 1487, 1493, 1494, 1507, 1510, 1517, 1615, 1633, 1694, 2996, 3026, 3039, 3042, 3045, 3052, 3066, 3077, 3079, 3086, 3092, 3099, 3104, 3105, 3114, 3123, 3174, 3189, 3202, 3214
Zero-point energy: 883.3 kJ/mol
Entropy at 298.15 K (vibrations below 60 cm^-1 counted as 60): 518.9 J/(mol K)
Rotational constants (GHz): 1.091, 0.180, 0.176

C/[N+]([O-])=C/C(C)(C)C, C6H13NO:

Vibrational wavenumbers, cm⁻¹: 99, 128, 180, 188, 215, 260, 282, 319, 331, 344, 404, 427, 483, 612, 620, 733, 795, 951, 952, 956, 968, 988, 1052, 1070, 1118, 1149, 1205, 1245, 1278, 1301, 1392, 1394, 1419, 1436, 1458, 1477, 1481, 1496, 1501, 1502, 1508, 1514, 1535, 1641, 3027, 3031, 3034, 3073, 3100, 3103, 3105, 3116, 3140, 3142, 3170, 3173, 3209
Zero-point energy: 489.4 kJ/mol
Entropy at 298.15 K (vibrations below 60 cm^-1 counted as 60): 391.3 J/(mol K)
Rotational constants (GHz): 3.410, 1.360, 1.244

C/[N+]([O-])=C\C(C)(C)C, C6H13NO:

Vibrational wavenumbers, cm⁻¹: 48, 111, 175, 200, 234, 244, 300, 318, 352, 370, 384, 455, 509, 535, 580, 787, 826, 868, 947, 950, 967, 1012, 1055, 1059, 1108, 1152, 1216, 1244, 1292, 1316, 1403, 1405, 1407, 1432, 1442, 1477, 1486, 1492, 1494, 1499, 1515, 1516, 1527, 1628, 3033, 3037, 3040, 3089, 3109, 3111, 3114, 3119, 3128, 3130, 3171, 3193, 3219
Zero-point energy: 489.5 kJ/mol
Entropy at 298.15 K (vibrations below 60 cm^-1 counted as 60): 395.6 J/(mol K)
Rotational constants (GHz): 3.278, 1.328, 1.205